## Conformers, computed (isolated molecules, atoms numbered as in the SMILES, hydrogens last, ±0.004 eV)

### COCN[C@@H]1CC[C@H]2[C@@H]3[C@@H](CCN[C@H]3SC)N[C@H]2S1

{"conformer": "1", "shape": "C1-O2-C3-N4 70°; O2-C3-N4-C5 -168°; C3-N4-C5-C6 -158°; N13-C14-S15-C16 -54°", "delta_e_ev": 0.000}
{"conformer": "2", "shape": "C1-O2-C3-N4 67°; O2-C3-N4-C5 -160°; C3-N4-C5-C6 -72°; N13-C14-S15-C16 -53°", "delta_e_ev": 0.006}
{"conformer": "3", "shape": "C1-O2-C3-N4 -180°; O2-C3-N4-C5 63°; C3-N4-C5-C6 -93°; N13-C14-S15-C16 94°", "delta_e_ev": 0.049}
{"conformer": "4", "shape": "C1-O2-C3-N4 -172°; O2-C3-N4-C5 75°; C3-N4-C5-C6 -169°; N13-C14-S15-C16 -63°", "delta_e_ev": 0.055}

### COCN[C@@H]1CCC[C@@H](C(=O)[C@H]2CCC[C@H](C(=O)OC)C2)C1

{"conformer": "1", "shape": "C1-O2-C3-N4 64°; O2-C3-N4-C5 55°; C3-N4-C5-C6 -164°; C8-C9-C10-O11 1°; C9-C10-C12-C13 128°; N4 on C5 equatorial; C10 on C9 axial; C10 on C12 equatorial; C17 on C16 axial", "delta_e_ev": 0.000}
{"conformer": "2", "shape": "C1-O2-C3-N4 65°; O2-C3-N4-C5 53°; C3-N4-C5-C6 -166°; C8-C9-C10-O11 140°; C9-C10-C12-C13 177°; N4 on C5 equatorial; C10 on C9 axial; C10 on C12 equatorial; C17 on C16 axial", "delta_e_ev": 0.182}
{"conformer": "3", "shape": "C1-O2-C3-N4 66°; O2-C3-N4-C5 -158°; C3-N4-C5-C6 -65°; C8-C9-C10-O11 118°; C9-C10-C12-C13 117°; N4 on C5 equatorial; C10 on C9 axial; C10 on C12 equatorial; C17 on C16 axial", "delta_e_ev": 0.218}
{"conformer": "4", "shape": "C1-O2-C3-N4 -67°; O2-C3-N4-C5 162°; C3-N4-C5-C6 -173°; C8-C9-C10-O11 118°; C9-C10-C12-C13 118°; N4 on C5 equatorial; C10 on C9 axial; C10 on C12 equatorial; C17 on C16 axial", "delta_e_ev": 0.225}
{"conformer": "5", "shape": "C1-O2-C3-N4 -66°; O2-C3-N4-C5 -78°; C3-N4-C5-C6 -80°; C8-C9-C10-O11 90°; C9-C10-C12-C13 164°", "delta_e_ev": 0.476}